# Bond lengths and angles (calculated, isolated molecules, atoms numbered as in the SMILES, hydrogens last)

## O=[N+]([O-])CC#CC[N+](=O)[O-]

{"bond": "O1=N2", "length_angstrom": 1.219}
{"bond": "N2-O3", "length_angstrom": 1.214}
{"bond": "N2-C4", "length_angstrom": 1.512}
{"bond": "C4-C5", "length_angstrom": 1.447}
{"bond": "C5#C6", "length_angstrom": 1.202}
{"bond": "C6-C7", "length_angstrom": 1.447}
{"bond": "C7-N8", "length_angstrom": 1.512}
{"bond": "N8=O9", "length_angstrom": 1.214}
{"bond": "N8-O10", "length_angstrom": 1.219}
{"bond": "C4-H11", "length_angstrom": 1.087}
{"bond": "C4-H12", "length_angstrom": 1.087}
{"bond": "C7-H13", "length_angstrom": 1.087}
{"bond": "C7-H14", "length_angstrom": 1.087}

{"angle": "O1-N2-O3", "value_degrees": 126.4}
{"angle": "O1-N2-C4", "value_degrees": 114.6}
{"angle": "O3-N2-C4", "value_degrees": 119.0}
{"angle": "N2-C4-C5", "value_degrees": 112.9}
{"angle": "C4-C5-C6", "value_degrees": 178.4}
{"angle": "C5-C6-C7", "value_degrees": 177.8}
{"angle": "C6-C7-N8", "value_degrees": 113.0}
{"angle": "C7-N8-O9", "value_degrees": 119.0}
{"angle": "C7-N8-O10", "value_degrees": 114.6}
{"angle": "O9-N8-O10", "value_degrees": 126.4}

## OCC#CCO

{"bond": "O1-C2", "length_angstrom": 1.417}
{"bond": "C2-C3", "length_angstrom": 1.464}
{"bond": "C3#C4", "length_angstrom": 1.207}
{"bond": "C4-C5", "length_angstrom": 1.464}
{"bond": "C5-O6", "length_angstrom": 1.418}
{"bond": "O1-H7", "length_angstrom": 0.959}
{"bond": "C2-H8", "length_angstrom": 1.088}
{"bond": "C2-H9", "length_angstrom": 1.093}
{"bond": "C5-H10", "length_angstrom": 1.093}
{"bond": "C5-H11", "length_angstrom": 1.088}
{"bond": "O6-H12", "length_angstrom": 0.959}

{"angle": "O1-C2-C3", "value_degrees": 113.2}
{"angle": "C2-C3-C4", "value_degrees": 179.2}
{"angle": "C3-C4-C5", "value_degrees": 178.8}
{"angle": "C4-C5-O6", "value_degrees": 113.2}